Calculated conformers (isolated molecules, atoms numbered as in the SMILES, hydrogens last, from a machine-learned potential, ±0.1 kcal/mol)

**CN(C)c1nncnc1C[C@](O)(NO)Oc1nnno1**

conformer: shape | relative energy (kcal/mol)
1: C1-N2-C4-N5 -102°; N8-C9-C10-C11 -116°; C9-C10-C11-O12 -71°; C10-C11-O12-H30 28°; C10-C11-N13-O14 -68°; hydrogen bond O14-H···N17 2.06 Å | 0.00
2: C1-N2-C4-N5 -10°; N8-C9-C10-C11 39°; C9-C10-C11-O12 -60°; C10-C11-O12-H30 40°; C10-C11-N13-O14 -46°; hydrogen bond O12-H···N8 1.87 Å; hydrogen bond O14-H···N17 2.13 Å | 0.79
3: C1-N2-C4-N5 -123°; N8-C9-C10-C11 -41°; C9-C10-C11-O12 61°; C10-C11-O12-H30 -42°; C10-C11-N13-O14 -170°; hydrogen bond O12-H···N8 1.88 Å; hydrogen bond N13-H···N17 2.20 Å | 1.06
4: C1-N2-C4-N5 -10°; N8-C9-C10-C11 -58°; C9-C10-C11-O12 48°; C10-C11-O12-H30 -3°; C10-C11-N13-O14 76°; hydrogen bond O12-H···N8 1.90 Å | 2.35
5: C1-N2-C4-N5 -101°; N8-C9-C10-C11 -113°; C9-C10-C11-O12 -72°; C10-C11-O12-H30 28°; C10-C11-N13-O14 63° | 4.78

**CN(C)c1nnn(/C=N\O)n1**

1: C1-N2-C4-N5 -167°; N6-N7-C8-N9 -180°; C8-N9-O10-H19 0°; hydrogen bond O10-H···N11 1.82 Å | 0.00
2: C1-N2-C4-N5 -165°; N6-N7-C8-N9 0°; C8-N9-O10-H19 0°; hydrogen bond O10-H···N6 1.82 Å | 0.57
3: C1-N2-C4-N5 -167°; N6-N7-C8-N9 -178°; C8-N9-O10-H19 -180° | 2.10
4: C1-N2-C4-N5 25°; N6-N7-C8-N9 -2°; C8-N9-O10-H19 -180° | 2.49

**CN(C)c1nnnc2c1S[C@H](OCO)CC2**

1: C1-N2-C4-N5 -10°; S10-C11-O12-C13 56°; C11-O12-C13-O14 54°; O12-C13-O14-H26 -100° | 0.00
2: C1-N2-C4-N5 15°; S10-C11-O12-C13 64°; C11-O12-C13-O14 -92°; O12-C13-O14-H26 66° | 0.50
3: C1-N2-C4-N5 -119°; S10-C11-O12-C13 61°; C11-O12-C13-O14 59°; O12-C13-O14-H26 -101° | 0.56
4: C1-N2-C4-N5 120°; S10-C11-O12-C13 79°; C11-O12-C13-O14 67°; O12-C13-O14-H26 68° | 1.50